Conformers (computed, gas phase, atoms numbered as in the SMILES, hydrogens last, ±0.1 kcal/mol)

CC[C@@H](C)[C@]1(NC(C)=O)COCCC[C@@H]1CO

| conformer | shape | energy above the lowest (kcal/mol) |
| --- | --- | --- |
| 1 | C1-C2-C3-C4 77°; C2-C3-C5-N6 54°; C3-C5-N6-C7 40°; C5-N6-C7-C8 177°; C14-C15-C16-O17 63° | 0.00 |
| 2 | C1-C2-C3-C4 58°; C2-C3-C5-N6 -171°; C3-C5-N6-C7 -55°; C5-N6-C7-C8 175°; C14-C15-C16-O17 168°; hydrogen bond N6-H···O17 2.09 Å | 2.28 |
| 3 | C1-C2-C3-C4 74°; C2-C3-C5-N6 66°; C3-C5-N6-C7 -176°; C5-N6-C7-C8 -178°; C14-C15-C16-O17 69° | 2.48 |
| 4 | C1-C2-C3-C4 -38°; C2-C3-C5-N6 52°; C3-C5-N6-C7 44°; C5-N6-C7-C8 175°; C14-C15-C16-O17 61° | 3.23 |
| 5 | C1-C2-C3-C4 169°; C2-C3-C5-N6 70°; C3-C5-N6-C7 45°; C5-N6-C7-C8 -175°; C14-C15-C16-O17 140°; hydrogen bond O17-H···O9 1.84 Å | 4.79 |

CC[C@@H](C)[C@]1(NC(C)=O)COCCC[C@H]1CO

| conformer | shape | energy above the lowest (kcal/mol) |
| --- | --- | --- |
| 1 | C1-C2-C3-C4 60°; C2-C3-C5-N6 -64°; C3-C5-N6-C7 -175°; C5-N6-C7-C8 174°; C14-C15-C16-O17 -72° | 0.00 |
| 2 | C1-C2-C3-C4 77°; C2-C3-C5-N6 57°; C3-C5-N6-C7 51°; C5-N6-C7-C8 176°; C14-C15-C16-O17 -69° | 0.18 |
| 3 | C1-C2-C3-C4 -56°; C2-C3-C5-N6 -68°; C3-C5-N6-C7 -176°; C5-N6-C7-C8 173°; C14-C15-C16-O17 -72° | 1.20 |
| 4 | C1-C2-C3-C4 82°; C2-C3-C5-N6 50°; C3-C5-N6-C7 40°; C5-N6-C7-C8 176°; C14-C15-C16-O17 -62° | 1.62 |
| 5 | C1-C2-C3-C4 69°; C2-C3-C5-N6 -172°; C3-C5-N6-C7 -55°; C5-N6-C7-C8 173°; C14-C15-C16-O17 -153°; hydrogen bond N6-H···O17 1.90 Å | 3.22 |

CC[C@@H](C)[C@@]1(OC)N[C@@H]2S[C@@]2(C(C)=O)[C@H](N)CO1

| conformer | shape | energy above the lowest (kcal/mol) |
| --- | --- | --- |
| 1 | C1-C2-C3-C4 62°; C2-C3-C5-O6 178°; C3-C5-O6-C7 -54°; S10-C11-C12-C13 -30°; C11-C15-N16-H37 -43°; hydrogen bond N16-H···O14 2.13 Å | 0.00 |
| 2 | C1-C2-C3-C4 -64°; C2-C3-C5-O6 42°; C3-C5-O6-C7 62°; S10-C11-C12-C13 -29°; C11-C15-N16-H37 174°; hydrogen bond N16-H···O14 2.15 Å | 0.46 |
| 3 | C1-C2-C3-C4 -64°; C2-C3-C5-O6 -62°; C3-C5-O6-C7 -64°; S10-C11-C12-C13 -33°; C11-C15-N16-H37 -42°; hydrogen bond N16-H···O14 2.12 Å | 2.06 |
| 4 | C1-C2-C3-C4 139°; C2-C3-C5-O6 -67°; C3-C5-O6-C7 -174°; S10-C11-C12-C13 -30°; C11-C15-N16-H37 -47°; hydrogen bond N16-H···O14 2.15 Å | 3.40 |
| 5 | C1-C2-C3-C4 57°; C2-C3-C5-O6 -66°; C3-C5-O6-C7 -175°; S10-C11-C12-C13 -27°; C11-C15-N16-H37 -68°; hydrogen bond N16-H···O14 2.16 Å | 3.74 |

CC[C@@H](C)[C@@]1(OC)N[C@H]2S[C@]2(C(C)=O)[C@@H](N)CO1

| conformer | shape | energy above the lowest (kcal/mol) |
| --- | --- | --- |
| 1 | C1-C2-C3-C4 66°; C2-C3-C5-O6 -62°; C3-C5-O6-C7 -167°; S10-C11-C12-C13 30°; C11-C15-N16-H37 -173°; hydrogen bond N16-H···O14 2.16 Å | 0.00 |
| 2 | C1-C2-C3-C4 -36°; C2-C3-C5-O6 177°; C3-C5-O6-C7 -55°; S10-C11-C12-C13 20°; C11-C15-N16-H37 68°; hydrogen bond N16-H···O14 2.14 Å | 0.56 |
| 3 | C1-C2-C3-C4 58°; C2-C3-C5-O6 -52°; C3-C5-O6-C7 -60°; S10-C11-C12-C13 28°; C11-C15-N16-H37 46°; hydrogen bond N16-H···O14 2.11 Å | 0.87 |
| 4 | C1-C2-C3-C4 70°; C2-C3-C5-O6 179°; C3-C5-O6-C7 -55°; S10-C11-C12-C13 21°; C11-C15-N16-H37 -171°; hydrogen bond N16-H···O14 2.15 Å | 1.18 |
| 5 | C1-C2-C3-C4 66°; C2-C3-C5-O6 176°; C3-C5-O6-C7 -52°; S10-C11-C12-C13 -142°; C11-C15-N16-H37 -66°; hydrogen bond N8-H···O14 2.05 Å | 1.67 |

CC[C@@H](C)[C@H]1[C@@H](Cl)[C@@H](Br)C[C@H]2COCC[C@H]21

| conformer | shape | energy above the lowest (kcal/mol) |
| --- | --- | --- |
| 1 | C1-C2-C3-C4 -65°; C2-C3-C5-C6 49°; C3 on C5 equatorial; Cl7 on C6 axial; Br9 on C8 equatorial; C12 on C11 equatorial; C15 on C16 axial; C10 on C11 axial; C5 on C16 equatorial | 0.00 |
| 2 | C1-C2-C3-C4 56°; C2-C3-C5-C6 50°; C3 on C5 equatorial; Cl7 on C6 axial; Br9 on C8 equatorial; C12 on C11 equatorial; C15 on C16 axial; C10 on C11 axial; C5 on C16 equatorial | 0.21 |
| 3 | C1-C2-C3-C4 137°; C2-C3-C5-C6 56°; C3 on C5 equatorial; Cl7 on C6 axial; Br9 on C8 equatorial; C12 on C11 equatorial; C15 on C16 axial; C10 on C11 axial; C5 on C16 equatorial | 2.20 |
| 4 | C1-C2-C3-C4 -66°; C2-C3-C5-C6 49° | 4.59 |
| 5 | C1-C2-C3-C4 54°; C2-C3-C5-C6 50° | 4.83 |

CC[C@@H](C)[C@@H]1C[C@H](OCO)c2ncnc(C)c21

| conformer | shape | energy above the lowest (kcal/mol) |
| --- | --- | --- |
| 1 | C1-C2-C3-C4 64°; C2-C3-C5-C6 -58°; C6-C7-O8-C9 165°; C7-O8-C9-O10 90°; O8-C9-O10-H33 -60°; hydrogen bond O10-H···N12 1.92 Å | 0.00 |
| 2 | C1-C2-C3-C4 61°; C2-C3-C5-C6 162°; C6-C7-O8-C9 -164°; C7-O8-C9-O10 -48°; O8-C9-O10-H33 85°; hydrogen bond O10-H···N12 2.09 Å | 0.97 |
| 3 | C1-C2-C3-C4 176°; C2-C3-C5-C6 -64°; C6-C7-O8-C9 162°; C7-O8-C9-O10 -72°; O8-C9-O10-H33 -64° | 2.07 |
| 4 | C1-C2-C3-C4 176°; C2-C3-C5-C6 -56°; C6-C7-O8-C9 -85°; C7-O8-C9-O10 -100°; O8-C9-O10-H33 62°; hydrogen bond O10-H···N12 1.98 Å | 2.65 |
| 5 | C1-C2-C3-C4 63°; C2-C3-C5-C6 -60°; C6-C7-O8-C9 -85°; C7-O8-C9-O10 -100°; O8-C9-O10-H33 61°; hydrogen bond O10-H···N12 1.98 Å | 2.88 |